Proton affinities (computed, isolated molecules, 298.15 K, ±0.03 eV):

CC(=O)Oc1c[nH]c2cc(O)ccc12

ion formed: atom | proton affinity (eV)
CC(=[OH+])Oc1c[nH]c2cc(O)ccc12: O | 8.856
CC(=O)[OH+]c1c[nH]c2cc(O)ccc12: O | 8.026
CC(=O)Oc1c[nH]c2cc([OH2+])ccc12: O | 7.984

CC(=O)Oc1c[nH]c2cc(S(C)(=O)=O)ccc12

CC(=O)Oc1c[nH]c2cc(S(C)(=O)=[OH+])ccc12: O | 8.854
CC(=[OH+])Oc1c[nH]c2cc(S(C)(=O)=O)ccc12: O | 8.565
CC(=O)[OH+]c1c[nH]c2cc(S(C)(=O)=O)ccc12: O | 7.735

CC(=O)Oc1c[nH]c2cc([N+](=O)[O-])ccc12

CC(=[OH+])Oc1c[nH]c2cc([N+](=O)[O-])ccc12: O | 8.459

CC(=O)Oc1ccc2c(Br)c[nH]c2c1

CC(=[OH+])Oc1ccc2c(Br)c[nH]c2c1: O | 8.829
CC(=O)[OH+]c1ccc2c(Br)c[nH]c2c1: O | 7.999

CC(=O)Oc1ccc2c(C#N)c[nH]c2c1

CC(=O)Oc1ccc2c(C#[NH+])c[nH]c2c1: N | 8.815
CC(=[OH+])Oc1ccc2c(C#N)c[nH]c2c1: O | 8.624
CC(=O)[OH+]c1ccc2c(C#N)c[nH]c2c1: O | 7.807

CC(=O)Oc1ccc2c(C(=O)O)c[nH]c2c1

CC(=O)Oc1ccc2c(C(O)=[OH+])c[nH]c2c1: O | 9.024
CC(=[OH+])Oc1ccc2c(C(=O)O)c[nH]c2c1: O | 8.833
CC(=O)[OH+]c1ccc2c(C(=O)O)c[nH]c2c1: O | 8.001

CC(=O)Oc1ccc2c(C(C)(C)C)c[nH]c2c1

CC(=[OH+])Oc1ccc2c(C(C)(C)C)c[nH]c2c1: O | 9.007
CC(=O)[OH+]c1ccc2c(C(C)(C)C)c[nH]c2c1: O | 8.169

CC(=O)Oc1ccc2c(C(C)C)c[nH]c2c1

CC(=[OH+])Oc1ccc2c(C(C)C)c[nH]c2c1: O | 9.028
CC(=O)[OH+]c1ccc2c(C(C)C)c[nH]c2c1: O | 8.192

CC(=O)Oc1ccc2c(C(F)(F)F)c[nH]c2c1

CC(=[OH+])Oc1ccc2c(C(F)(F)F)c[nH]c2c1: O | 8.721
CC(=O)[OH+]c1ccc2c(C(F)(F)F)c[nH]c2c1: O | 7.896

CC(=O)Oc1ccc2c(C(N)=O)c[nH]c2c1

CC(=O)Oc1ccc2c(C(N)=[OH+])c[nH]c2c1: O | 9.573
CC(=[OH+])Oc1ccc2c(C(N)=O)c[nH]c2c1: O | 8.913
CC(=O)[OH+]c1ccc2c(C(N)=O)c[nH]c2c1: O | 8.077

CC(=O)Oc1ccc2c(C)c[nH]c2c1

CC(=[OH+])Oc1ccc2c(C)c[nH]c2c1: O | 8.892
CC(=O)[OH+]c1ccc2c(C)c[nH]c2c1: O | 8.156

CC(=O)Oc1ccc2c(C3CC3)c[nH]c2c1

CC(=[OH+])Oc1ccc2c(C3CC3)c[nH]c2c1: O | 9.003
CC(=O)[OH+]c1ccc2c(C3CC3)c[nH]c2c1: O | 8.168